Conformers (computed, gas phase, atoms numbered as in the SMILES, hydrogens last, from a machine-learned potential, ±0.1 kcal/mol)

**O=Cc1ccc(C=O)o1**

| conformer | shape | ΔE (kcal/mol) |
| --- | --- | --- |
| 1 | O1-C2-C3-C4 0°; C5-C6-C7-O8 0° | 0.00 |
| 2 | O1-C2-C3-C4 179°; C5-C6-C7-O8 -180° | 2.15 |

**O=[N+]([O-])c1ccc(CO)o1**

| conformer | shape | ΔE (kcal/mol) |
| --- | --- | --- |
| 1 | O1-N2-C4-C5 -1°; C6-C7-C8-O9 -113°; C7-C8-O9-H15 -64° | 0.00 |
| 2 | O1-N2-C4-C5 1°; C6-C7-C8-O9 -108°; C7-C8-O9-H15 58° | 0.81 |
| 3 | O1-N2-C4-C5 -1°; C6-C7-C8-O9 0°; C7-C8-O9-H15 -179° | 0.82 |

**OCc1ccc(Cc2ccccc2)o1**

| conformer | shape | ΔE (kcal/mol) |
| --- | --- | --- |
| 1 | H15-O1-C2-C3 -56°; O1-C2-C3-C4 -111°; C5-C6-C7-C8 0°; C6-C7-C8-C9 -93° | 0.00 |
| 2 | H15-O1-C2-C3 54°; O1-C2-C3-C4 109°; C5-C6-C7-C8 -118°; C6-C7-C8-C9 -108° | 0.24 |
| 3 | H15-O1-C2-C3 56°; O1-C2-C3-C4 113°; C5-C6-C7-C8 115°; C6-C7-C8-C9 137° | 0.35 |
| 4 | H15-O1-C2-C3 -57°; O1-C2-C3-C4 -108°; C5-C6-C7-C8 -110°; C6-C7-C8-C9 71° | 0.47 |

**C#Cc1cc(C#N)oc1O**

| conformer | shape | ΔE (kcal/mol) |
| --- | --- | --- |
| 1 | O8-C9-O10-H13 -180° | 0.00 |
| 2 | O8-C9-O10-H13 0° | 1.23 |

**C#Cc1cc(C(C)C)oc1C(N)=O**

| conformer | shape | ΔE (kcal/mol) |
| --- | --- | --- |
| 1 | C4-C5-C6-C7 118°; O9-C10-C11-N12 0°; C10-C11-N12-H23 -177° | 0.00 |
| 2 | C4-C5-C6-C7 -118°; O9-C10-C11-N12 0°; C10-C11-N12-H23 2° | 0.31 |
| 3 | C4-C5-C6-C7 63°; O9-C10-C11-N12 -180°; C10-C11-N12-H23 0° | 0.68 |
| 4 | C4-C5-C6-C7 62°; O9-C10-C11-N12 1°; C10-C11-N12-H23 -178° | 1.43 |

**C#Cc1cc(CO)c(C(=O)OC)o1**

| conformer | shape | ΔE (kcal/mol) |
| --- | --- | --- |
| 1 | C4-C5-C6-O7 -125°; C5-C6-O7-H18 -66°; C5-C8-C9-O10 -2°; C8-C9-O11-C12 179°; hydrogen bond O7-H···O10 1.95 Å | 0.00 |
| 2 | C4-C5-C6-O7 0°; C5-C6-O7-H18 180°; C5-C8-C9-O10 0°; C8-C9-O11-C12 180° | 2.21 |
| 3 | C4-C5-C6-O7 111°; C5-C6-O7-H18 66°; C5-C8-C9-O10 -174°; C8-C9-O11-C12 -179° | 2.42 |
| 4 | C4-C5-C6-O7 14°; C5-C6-O7-H18 72°; C5-C8-C9-O10 178°; C8-C9-O11-C12 -180° | 3.43 |
| 5 | C4-C5-C6-O7 76°; C5-C6-O7-H18 -58°; C5-C8-C9-O10 -3°; C8-C9-O11-C12 180° | 4.16 |